Bond dissociation enthalpies, computed (gas phase, 298.15 K, ±0.5 kcal/mol):

**NC(=O)c1ccno1**

bond,radicals formed,bond dissociation enthalpy (kcal/mol)
C-H,NC(=O)c1[c]cno1 + hydrogen atom ([H]),122.9
C-H,NC(=O)c1c[c]no1 + hydrogen atom ([H]),117.5
N-H,[NH]C(=O)c1ccno1 + hydrogen atom ([H]),115.3
C-C,N[C]=O + [c]1ccno1,107.3
C-N,amino radical ([NH2]) + O=[C]c1ccno1,103.1

**NCc1cc(Br)on1**

bond,radicals formed,bond dissociation enthalpy (kcal/mol)
C-H,NCc1[c]c(Br)on1 + hydrogen atom ([H]),122.4
C-C,[CH2]N + Brc1c[c]no1,101.6
N-H,[NH]Cc1cc(Br)on1 + hydrogen atom ([H]),100.8
C-Br,NCc1c[c]on1 + bromine atom ([Br]),84.3
C-H,N[CH]c1cc(Br)on1 + hydrogen atom ([H]),80.5
C-N,amino radical ([NH2]) + [CH2]c1cc(Br)on1,76.8

**NCc1cc(CO)on1**

bond,radicals formed,bond dissociation enthalpy (kcal/mol)
C-H,NCc1[c]c(CO)on1 + hydrogen atom ([H]),121.9
C-C,NCc1c[c]on1 + [CH2]O,106.2
O-H,NCc1cc(C[O])on1 + hydrogen atom ([H]),106.0
C-C,[CH2]N + OCc1c[c]no1,101.5
N-H,[NH]Cc1cc(CO)on1 + hydrogen atom ([H]),100.6
C-H,NCc1cc([CH]O)on1 + hydrogen atom ([H]),84.3
C-H,N[CH]c1cc(CO)on1 + hydrogen atom ([H]),83.6
C-O,[CH2]c1cc(CN)no1 + hydroxyl radical ([OH]),79.9
C-N,amino radical ([NH2]) + [CH2]c1cc(CO)on1,76.4

**NCc1cc(N)no1**

bond,radicals formed,bond dissociation enthalpy (kcal/mol)
C-H,NCc1[c]c(N)no1 + hydrogen atom ([H]),121.0
C-N,NCc1c[c]no1 + amino radical ([NH2]),109.7
C-C,[CH2]N + Nc1c[c]on1,103.3
N-H,[NH]Cc1cc(N)no1 + hydrogen atom ([H]),100.6
N-H,[NH]c1cc(CN)on1 + hydrogen atom ([H]),94.2
C-H,N[CH]c1cc(N)no1 + hydrogen atom ([H]),81.3
C-N,amino radical ([NH2]) + [CH2]c1cc(N)no1,73.0

**NCc1ccno1**

bond,radicals formed,bond dissociation enthalpy (kcal/mol)
C-H,NCc1[c]cno1 + hydrogen atom ([H]),121.3
C-H,NCc1c[c]no1 + hydrogen atom ([H]),116.6
C-C,[CH2]N + [c]1ccno1,103.9
N-H,[NH]Cc1ccno1 + hydrogen atom ([H]),100.6
C-H,N[CH]c1ccno1 + hydrogen atom ([H]),81.0
C-N,amino radical ([NH2]) + [CH2]c1ccno1,72.8

**Nc1cc(Br)on1**

bond,radicals formed,bond dissociation enthalpy (kcal/mol)
C-H,Nc1[c]c(Br)on1 + hydrogen atom ([H]),122.1
C-N,amino radical ([NH2]) + Brc1c[c]no1,110.2
N-H,[NH]c1cc(Br)on1 + hydrogen atom ([H]),95.2
C-Br,Nc1c[c]on1 + bromine atom ([Br]),84.1

**Nc1cc(CO)on1**

bond,radicals formed,bond dissociation enthalpy (kcal/mol)
C-H,Nc1[c]c(CO)on1 + hydrogen atom ([H]),121.3
C-N,amino radical ([NH2]) + OCc1c[c]no1,110.1
C-C,Nc1c[c]on1 + [CH2]O,106.0
O-H,Nc1cc(C[O])on1 + hydrogen atom ([H]),105.9
N-H,[NH]c1cc(CO)on1 + hydrogen atom ([H]),94.6
C-H,Nc1cc([CH]O)on1 + hydrogen atom ([H]),81.6
C-O,[CH2]c1cc(N)no1 + hydroxyl radical ([OH]),80.0

**Nc1cc(Cl)no1**

bond,radicals formed,bond dissociation enthalpy (kcal/mol)
C-H,Nc1[c]c(Cl)no1 + hydrogen atom ([H]),123.1
C-N,amino radical ([NH2]) + Clc1c[c]on1,113.4
C-Cl,Nc1c[c]no1 + chlorine atom ([Cl]),97.7
N-H,[NH]c1cc(Cl)no1 + hydrogen atom ([H]),88.1